Relaxed molecules, calculated positions (Å). Atoms in the order of the SMILES, hydrogens last

**NS(=O)(=O)Cc1ccc(Cl)cc1**

Positions:
N1 -0.134 2.165 1.467
S2 1.350 1.459 1.454
O3 2.022 1.821 0.248
O4 1.934 1.692 2.736
C5 0.957 -0.276 1.352
C6 0.171 -0.626 0.127
C7 -1.206 -0.812 0.205
C8 -1.949 -1.123 -0.928
C9 -1.299 -1.243 -2.147
Cl10 -2.214 -1.634 -3.562
C11 0.074 -1.060 -2.251
C12 0.804 -0.751 -1.110
H13 -0.239 2.761 2.274
H14 -0.337 2.636 0.597
H15 0.423 -0.517 2.268
H16 1.932 -0.763 1.371
H17 -1.706 -0.710 1.159
H18 -3.016 -1.271 -0.869
H19 0.560 -1.158 -3.209
H20 1.870 -0.592 -1.184

Bonds of each atom but hydrogen, with their lengths:
N1: S2 1.643, H13 1.009, H14 1.010
S2: N1 1.643, O3 1.427, O4 1.428, C5 1.782
O3: S2 1.427
O4: S2 1.428
C5: S2 1.782, C6 1.497, H15 1.087, H16 1.090
C6: C5 1.497, C7 1.392, C12 1.395
C7: C6 1.392, C8 1.390, H17 1.082
C8: C7 1.390, C9 1.387, H18 1.079
C9: C8 1.387, Cl10 1.730, C11 1.389
Cl10: C9 1.730
C11: C9 1.389, C12 1.389, H19 1.079
C12: C6 1.395, C11 1.389, H20 1.080

Double bonds: S2=O3, S2=O4
Aromatic bonds: C6:C7, C6:C12, C7:C8, C8:C9, C9:C11, C11:C12

**C#CC[C@@H]1C[C@@H]1/C=C\O**

Positions:
C1 -0.544 1.881 -2.907
C2 -0.849 0.987 -2.157
C3 -1.183 -0.104 -1.242
C4 0.032 -0.919 -0.864
C5 0.036 -1.658 0.441
C6 0.930 -0.443 0.243
C7 0.631 0.828 0.951
C8 0.483 0.909 2.275
O9 0.579 -0.131 3.143
H10 -0.285 2.668 -3.570
H11 -1.931 -0.749 -1.707
H12 -1.635 0.313 -0.341
H13 0.526 -1.402 -1.695
H14 0.492 -2.637 0.475
H15 -0.833 -1.530 1.072
H16 1.980 -0.665 0.097
H17 0.550 1.740 0.376
H18 0.270 1.837 2.784
H19 0.751 -0.925 2.628

Bonds of each atom but hydrogen, with their lengths:
C1: C2 1.206, H10 1.061
C2: C1 1.206, C3 1.463
C3: C2 1.463, C4 1.511, H11 1.092, H12 1.091
C4: C3 1.511, C5 1.500, C6 1.503, H13 1.081
C5: C4 1.500, C6 1.521, H14 1.081, H15 1.082
C6: C4 1.503, C5 1.521, C7 1.485, H16 1.083
C7: C6 1.485, C8 1.335, H17 1.081
C8: C7 1.335, O9 1.358, H18 1.080
O9: C8 1.358, H19 0.962

Double bond: C7=C8
Triple bond: C1#C2

**FC(F)(F)OCBCc1ccccc1**

Positions:
F1 -0.560 0.936 4.324
C2 -0.913 0.091 3.345
F3 -1.054 -1.114 3.873
F4 -2.113 0.497 2.910
O5 -0.006 0.022 2.370
C6 0.277 1.274 1.707
B7 1.311 1.095 0.547
C8 1.810 -0.292 0.054
C9 0.731 -0.483 -0.999
C10 0.876 0.078 -2.270
C11 -0.123 -0.059 -3.227
C12 -1.293 -0.745 -2.918
C13 -1.457 -1.291 -1.648
C14 -0.456 -1.155 -0.694
H15 0.672 1.986 2.438
H16 -0.653 1.701 1.322
H17 1.628 2.092 -0.025
H18 2.790 -0.278 -0.416
H19 1.755 -1.084 0.797
H20 1.786 0.612 -2.511
H21 0.011 0.370 -4.209
H22 -2.071 -0.854 -3.659
H23 -2.364 -1.825 -1.402
H24 -0.586 -1.575 0.294

Bonds of each atom but hydrogen, with their lengths:
F1: C2 1.341
C2: F1 1.341, F3 1.323, F4 1.339, O5 1.333
F3: C2 1.323
F4: C2 1.339
O5: C2 1.333, C6 1.445
C6: O5 1.445, B7 1.564, H15 1.094, H16 1.093
B7: C6 1.564, C8 1.554, H17 1.192
C8: B7 1.554, C9 1.520, H18 1.087, H19 1.087
C9: C8 1.520, C10 1.397, C14 1.398
C10: C9 1.397, C11 1.390, H20 1.082
C11: C10 1.390, C12 1.391, H21 1.080
C12: C11 1.391, C13 1.392, H22 1.080
C13: C12 1.392, C14 1.389, H23 1.081
C14: C9 1.398, C13 1.389, H24 1.081

Aromatic bonds: C9:C10, C9:C14, C10:C11, C11:C12, C12:C13, C13:C14

**C=CO[C@@H](/C=C/c1ccc(Cl)cc1)[S@](C)=O**

Positions:
C1 1.561 -1.085 -3.117
C2 1.664 -2.045 -2.201
O3 1.870 -1.894 -0.860
C4 2.197 -0.606 -0.402
C5 1.041 0.269 -0.077
C6 -0.235 -0.114 -0.190
C7 -1.401 0.701 0.164
C8 -1.305 1.859 0.943
C9 -2.429 2.610 1.248
C10 -3.672 2.200 0.776
Cl11 -5.077 3.133 1.159
C12 -3.801 1.049 0.014
C13 -2.665 0.306 -0.283
S14 3.256 -0.871 1.098
C15 2.023 -1.716 2.085
O16 3.441 0.477 1.687
H17 1.605 -0.034 -2.881
H18 1.411 -1.375 -4.144
H19 1.586 -3.095 -2.444
H20 2.886 -0.112 -1.094
H21 1.315 1.246 0.302
H22 -0.446 -1.097 -0.596
H23 -0.345 2.173 1.330
H24 -2.352 3.502 1.852
H25 -4.775 0.741 -0.337
H26 -2.758 -0.593 -0.877
H27 2.503 -1.948 3.033
H28 1.175 -1.053 2.238
H29 1.726 -2.629 1.574

Bonds of each atom but hydrogen, with their lengths:
C1: C2 1.331, H17 1.078, H18 1.078
C2: C1 1.331, O3 1.365, H19 1.081
O3: C2 1.365, C4 1.406
C4: O3 1.406, C5 1.486, S14 1.855, H20 1.094
C5: C4 1.486, C6 1.337, H21 1.083
C6: C5 1.337, C7 1.466, H22 1.084
C7: C6 1.466, C8 1.399, C13 1.398
C8: C7 1.399, C9 1.386, H23 1.082
C9: C8 1.386, C10 1.391, H24 1.080
C10: C9 1.391, Cl11 1.730, C12 1.386
Cl11: C10 1.730
C12: C10 1.386, C13 1.390, H25 1.080
C13: C7 1.398, C12 1.390, H26 1.082
S14: C4 1.855, C15 1.791, O16 1.483
C15: S14 1.791, H27 1.088, H28 1.087, H29 1.088
O16: S14 1.483

Double bonds: C1=C2, C5=C6, S14=O16
Aromatic bonds: C7:C8, C7:C13, C8:C9, C9:C10, C10:C12, C12:C13

**C=C(CO/C=C/C(=O)OC)SC**

Positions:
C1 -0.634 2.039 1.610
C2 -1.100 0.787 1.562
C3 -0.226 -0.382 1.935
O4 -0.315 -1.480 1.033
C5 0.263 -1.343 -0.169
C6 0.951 -0.295 -0.642
C7 1.514 -0.402 -1.992
O8 1.423 -1.351 -2.735
O9 2.174 0.727 -2.322
C10 2.754 0.707 -3.627
S11 -2.734 0.478 0.997
C12 -3.251 -0.872 2.075
H13 0.410 2.229 1.824
H14 -1.278 2.886 1.425
H15 -0.540 -0.796 2.891
H16 0.811 -0.052 2.026
H17 0.129 -2.225 -0.778
H18 1.098 0.625 -0.103
H19 3.473 -0.104 -3.712
H20 1.983 0.575 -4.382
H21 3.242 1.667 -3.743
H22 -2.631 -1.751 1.922
H23 -3.242 -0.566 3.118
H24 -4.272 -1.105 1.784

Bonds of each atom but hydrogen, with their lengths:
C1: C2 1.337, H13 1.083, H14 1.080
C2: C1 1.337, C3 1.507, S11 1.756
C3: C2 1.507, O4 1.424, H15 1.088, H16 1.092
O4: C3 1.424, C5 1.341
C5: O4 1.341, C6 1.340, H17 1.080
C6: C5 1.340, C7 1.467, H18 1.076
C7: C6 1.467, O8 1.209, O9 1.349
O8: C7 1.209
O9: C7 1.349, C10 1.428
C10: O9 1.428, H19 1.087, H20 1.087, H21 1.083
S11: C2 1.756, C12 1.803
C12: S11 1.803, H22 1.086, H23 1.087, H24 1.087

Double bonds: C1=C2, C5=C6, C7=O8

**O=C(/C=C(/O)C(F)F)CCF**

Positions:
O1 -1.144 -0.330 -0.630
C2 -0.309 0.402 -0.125
C3 0.987 -0.065 0.387
C4 1.368 -1.352 0.419
O5 2.581 -1.681 0.892
C6 0.531 -2.506 -0.083
F7 0.786 -2.713 -1.394
F8 0.941 -3.636 0.574
C9 -0.558 1.885 0.011
C10 -1.924 2.277 -0.499
F11 -2.076 3.649 -0.348
H12 1.681 0.672 0.766
H13 2.647 -2.641 0.942
H14 -0.533 -2.373 0.061
H15 -0.446 2.172 1.058
H16 0.219 2.420 -0.540
H17 -2.714 1.786 0.064
H18 -2.040 2.037 -1.553

Bonds of each atom but hydrogen, with their lengths:
O1: C2 1.220
C2: O1 1.220, C3 1.470, C9 1.510
C3: C2 1.470, C4 1.343, H12 1.081
C4: C3 1.343, O5 1.343, C6 1.511
O5: C4 1.343, H13 0.964
C6: C4 1.511, F7 1.352, F8 1.370, H14 1.082
F7: C6 1.352
F8: C6 1.370
C9: C2 1.510, C10 1.510, H15 1.091, H16 1.092
C10: C9 1.510, F11 1.389, H17 1.087, H18 1.087
F11: C10 1.389

Double bonds: O1=C2, C3=C4

**NC(=O)CC(=O)C(=O)CC(N)=O**

Positions:
N1 -2.489 -1.733 -1.244
C2 -1.364 -1.004 -1.114
O3 -0.258 -1.515 -1.014
C4 -1.529 0.500 -1.158
C5 -0.332 1.152 -0.506
O6 0.366 1.969 -1.053
C7 -0.080 0.757 0.957
O8 -0.975 0.197 1.553
C9 1.234 1.136 1.564
C10 2.441 0.257 1.215
N11 2.243 -0.771 0.366
O12 3.516 0.510 1.720
H13 -3.395 -1.306 -1.212
H14 -2.417 -2.732 -1.183
H15 -2.440 0.805 -0.642
H16 -1.574 0.828 -2.195
H17 1.135 1.115 2.646
H18 1.504 2.143 1.246
H19 1.366 -0.987 -0.086
H20 3.049 -1.325 0.140

Bonds of each atom but hydrogen, with their lengths:
N1: C2 1.347, H13 1.002, H14 1.003
C2: N1 1.347, O3 1.222, C4 1.514
O3: C2 1.222
C4: C2 1.514, C5 1.511, H15 1.091, H16 1.089
C5: C4 1.511, O6 1.206, C7 1.536
O6: C5 1.206
C7: C5 1.536, O8 1.212, C9 1.496
O8: C7 1.212
C9: C7 1.496, C10 1.533, H17 1.087, H18 1.090
C10: C9 1.533, N11 1.348, O12 1.214
N11: C10 1.348, H19 1.010, H20 1.004
O12: C10 1.214

Double bonds: C2=O3, C5=O6, C7=O8, C10=O12

**O=P(O)(O)O/C=C/[SiH3]**

Positions:
O1 1.553 -0.813 -2.088
P2 1.182 0.559 -1.776
O3 2.301 1.649 -1.959
O4 -0.013 1.156 -2.607
O5 0.714 0.824 -0.287
C6 -0.030 -0.134 0.381
C7 -0.702 0.174 1.486
Si8 -1.665 -1.117 2.394
H9 3.173 1.304 -1.751
H10 -0.093 0.730 -3.464
H11 0.021 -1.122 -0.061
H12 -0.661 1.203 1.825
H13 -3.092 -0.749 2.459
H14 -1.169 -1.267 3.775
H15 -1.518 -2.397 1.675

Bonds of each atom but hydrogen, with their lengths:
O1: P2 1.455
P2: O1 1.455, O3 1.573, O4 1.573, O5 1.583
O3: P2 1.573, H9 0.961
O4: P2 1.573, H10 0.960
O5: P2 1.583, C6 1.385
C6: O5 1.385, C7 1.329, H11 1.084
C7: C6 1.329, Si8 1.849, H12 1.084
Si8: C7 1.849, H13 1.475, H14 1.475, H15 1.475

Double bonds: O1=P2, C6=C7